**Bond dissociation enthalpy by substituent (calculated, isolated molecules, 298.15 K, ±2 kJ/mol)**

substituent: molecule; product; bond dissociation enthalpy (kJ/mol)
formyl: CC(=O)Nc1cccc(NCC=O)c1; CC(=O)Nc1cccc(N[CH]C=O)c1 + [H]; 311.1
vinyl: C=CCNc1cccc(NC(C)=O)c1; C=C[CH]Nc1cccc(NC(C)=O)c1 + [H]; 327.1
carboxy: CC(=O)Nc1cccc(NCC(=O)O)c1; CC(=O)Nc1cccc(N[CH]C(=O)O)c1 + [H]; 330.4
methoxycarbonyl: COC(=O)CNc1cccc(NC(C)=O)c1; COC(=O)[CH]Nc1cccc(NC(C)=O)c1 + [H]; 333.2
ethynyl: C#CCNc1cccc(NC(C)=O)c1; C#C[CH]Nc1cccc(NC(C)=O)c1 + [H]; 333.6
phenyl: CC(=O)Nc1cccc(NCc2ccccc2)c1; CC(=O)Nc1cccc(N[CH]c2ccccc2)c1 + [H]; 334.6
nitro: CC(=O)Nc1cccc(NC[N+](=O)[O-])c1; CC(=O)Nc1cccc(N[CH][N+](=O)[O-])c1 + [H]; 345.5
cyano: CC(=O)Nc1cccc(NCC#N)c1; CC(=O)Nc1cccc(N[CH]C#N)c1 + [H]; 346.5
methylsulfonyl: CC(=O)Nc1cccc(NCS(C)(=O)=O)c1; CC(=O)Nc1cccc(N[CH]S(C)(=O)=O)c1 + [H]; 363.3
methylthio: CSCNc1cccc(NC(C)=O)c1; CS[CH]Nc1cccc(NC(C)=O)c1 + [H]; 366.9
mercapto: CC(=O)Nc1cccc(NCS)c1; CC(=O)Nc1cccc(N[CH]S)c1 + [H]; 372.5
trifluoromethyl: CC(=O)Nc1cccc(NCC(F)(F)F)c1; CC(=O)Nc1cccc(N[CH]C(F)(F)F)c1 + [H]; 377.0
cyclopropyl: CC(=O)Nc1cccc(NCC2CC2)c1; CC(=O)Nc1cccc(N[CH]C2CC2)c1 + [H]; 377.1
dimethylamino: CC(=O)Nc1cccc(NCN(C)C)c1; CC(=O)Nc1cccc(N[CH]N(C)C)c1 + [H]; 377.6
aminomethyl: CC(=O)Nc1cccc(NCCN)c1; CC(=O)Nc1cccc(N[CH]CN)c1 + [H]; 379.0
amino: CC(=O)Nc1cccc(NCN)c1; CC(=O)Nc1cccc(N[CH]N)c1 + [H]; 379.6
methyl: CCNc1cccc(NC(C)=O)c1; C[CH]Nc1cccc(NC(C)=O)c1 + [H]; 379.6
ethyl: CCCNc1cccc(NC(C)=O)c1; CC[CH]Nc1cccc(NC(C)=O)c1 + [H]; 380.2
tert-butyl: CC(=O)Nc1cccc(NCC(C)(C)C)c1; CC(=O)Nc1cccc(N[CH]C(C)(C)C)c1 + [H]; 382.0
H: CNc1cccc(NC(C)=O)c1; [CH2]Nc1cccc(NC(C)=O)c1 + [H]; 382.3
isopropyl: CC(=O)Nc1cccc(NCC(C)C)c1; CC(=O)Nc1cccc(N[CH]C(C)C)c1 + [H]; 383.4
acetamido: CC(=O)NCNc1cccc(NC(C)=O)c1; CC(=O)N[CH]Nc1cccc(NC(C)=O)c1 + [H]; 387.1
methoxy: COCNc1cccc(NC(C)=O)c1; CO[CH]Nc1cccc(NC(C)=O)c1 + [H]; 394.6
hydroxy: CC(=O)Nc1cccc(NCO)c1; CC(=O)Nc1cccc(N[CH]O)c1 + [H]; 395.6
chloro: CC(=O)Nc1cccc(NCCl)c1; CC(=O)Nc1cccc(N[CH]Cl)c1 + [H]; 396.8
bromo: CC(=O)Nc1cccc(NCBr)c1; CC(=O)Nc1cccc(N[CH]Br)c1 + [H]; 402.3
acetoxy: CC(=O)Nc1cccc(NCOC(C)=O)c1; CC(=O)Nc1cccc(N[CH]OC(C)=O)c1 + [H]; 407.4
fluoro: CC(=O)Nc1cccc(NCF)c1; CC(=O)Nc1cccc(N[CH]F)c1 + [H]; 412.5